Deprotonation enthalpy by substituent, calculated (gas phase, 298.15 K, ±0.02 eV)

substituent: molecule | product | deprotonation enthalpy (eV)
- hydroxymethyl: CN(C)C(=O)CCC(=O)CO | CN(C)C(=O)[CH-]CC(=O)CO | 15.650
- H: CN(C)C(=O)CCC=O | CN(C)C(=O)[CH-]CC=O | 15.809
- acetyl: CC(=O)C(=O)CCC(=O)N(C)C | CC(=O)C(=O)C[CH-]C(=O)N(C)C | 15.715
- methyl: CC(=O)CCC(=O)N(C)C | CC(=O)C[CH-]C(=O)N(C)C | 15.854
- 4-cyanophenyl: CN(C)C(=O)CCC(=O)c1ccc(C#N)cc1 | CN(C)C(=O)[CH-]CC(=O)c1ccc(C#N)cc1 | 15.341
- cyanomethyl: CN(C)C(=O)CCC(=O)CC#N | CN(C)C(=O)[CH-]CC(=O)CC#N | 15.457